# Geometry (calculated, isolated molecules, Å, at the energy minimum)

29
C9H8N4O8
N -3.9266 1.8768 1.6569
O -2.2848 1.8965 -0.0687
C 2.2106 0.2090 0.5908
C 2.5027 -1.8983 -0.6786
H 2.5561 -4.4211 -2.2400
O 4.4595 -0.6458 0.9252
O -3.0224 1.5131 2.3813
H 3.0886 1.8242 1.8444
C -3.6366 2.0777 0.1857
O 3.9163 1.3024 1.8287
C 0.2656 1.4130 0.6670
C -1.8830 0.5964 -0.1557
N 1.5366 1.2952 1.0070
H -4.2720 1.3700 -0.3356
C 0.2948 -0.6340 -0.6114
H 0.3287 -2.2838 -1.7954
H -0.2649 2.2682 1.0584
C 1.6684 -0.7885 -0.2186
N -0.2626 -1.5528 -1.4145
H -2.1082 -1.2900 -1.6343
O 3.0241 -3.7559 -1.7291
O -5.0774 2.1060 1.9797
N 2.0274 -2.8440 -1.4034
H 3.5453 -1.9016 -0.3922
C -0.4187 0.4800 -0.1091
O -2.6818 -0.3097 -0.1951
H -3.8921 3.1063 -0.0349
C 3.6441 0.2175 1.1134
O -1.3377 -1.2269 -2.2220
SMILES: O=C(OC[N+](=O)[O-])c1cnc(C(=O)O)c(/C=N/O)c1NO

19
C7H10ClN
C 2.8757 -0.6158 0.8260
H -2.9102 1.6859 -1.5290
C -2.3674 0.8965 -1.0251
H 1.0069 -1.2748 1.6107
C 1.5549 -0.3308 1.4788
H -3.3435 -0.7232 -2.0194
H 1.7397 0.0728 2.4776
C 3.2759 -0.1184 -0.3417
H -0.7910 2.1904 -0.5434
H -2.4332 -1.2197 -0.5871
N 0.7792 0.6470 0.7457
C -1.1845 1.1856 -0.4642
H 3.5237 -1.2884 1.3763
C -3.0378 -0.4316 -1.0188
C -0.3412 0.2583 0.2795
H 2.6519 0.5607 -0.9042
H 4.2426 -0.3758 -0.7485
H -0.6925 -0.7660 0.4372
Cl -4.5493 -0.3528 -0.0504
SMILES: C=CC/N=C/C=C\CCl

19
C7H10ClN
H 1.9687 -2.3481 -2.6066
H -2.0191 0.9268 2.8611
H 0.4394 1.0301 3.0419
Cl 0.6754 -1.0268 -4.0391
C -1.9145 1.7662 0.9497
N 0.8779 1.0841 1.0309
H -0.6592 -1.0728 0.3073
H -2.9476 2.0806 0.9530
C 0.3565 -1.5967 -1.4279
H 0.0103 -0.4523 2.2174
H -0.3066 -2.4373 -1.5901
C -1.3964 1.1284 1.9968
C 0.1569 -0.8176 -0.3543
H -1.3222 1.9981 0.0764
C 1.4195 -1.4233 -2.4544
H 2.1185 -0.6281 -2.2273
C 0.9274 0.3881 -0.0399
C 0.0182 0.6387 2.1149
H 1.5969 0.7620 -0.8097
SMILES: C=CC/N=C\C=C/CCl

18
C7H10O
H 3.3654 -0.3222 -0.8045
H -3.8879 0.6954 -0.5423
H -2.6643 1.4391 0.5098
C -0.6855 -0.5468 -0.0882
C 2.1945 -0.5601 1.0623
H 3.0263 -0.2719 1.6860
O -2.7875 -1.5219 -0.3631
H -0.2867 -1.5523 -0.0197
H 1.8539 -1.3281 -0.9866
C 0.1039 0.5330 0.0034
C 1.5653 0.5148 0.2023
C -2.8247 0.8546 -0.3957
H 1.5157 -1.2781 1.4974
C -2.1453 -0.4898 -0.2877
H -2.4215 1.4229 -1.2333
C 2.3956 -0.5897 -0.4147
H -0.3494 1.5142 -0.0720
H 2.0323 1.4867 0.2467
SMILES: CC(=O)/C=C/C1CC1